Conformers, computed (gas phase, atoms numbered as in the SMILES, hydrogens last, ±0.4 kJ/mol):

C=C[C@@H](OC/C=C/c1ccc(N)cc1)C(=O)OC

conformer	shape	energy above the lowest (kJ/mol)
1	C1-C2-C3-O4 -2°; C2-C3-O4-C5 -157°; C3-O4-C5-C6 -63°; O4-C5-C6-C7 112°; C6-C7-C8-C9 16°	0.00
2	C1-C2-C3-O4 -4°; C2-C3-O4-C5 -169°; C3-O4-C5-C6 173°; O4-C5-C6-C7 123°; C6-C7-C8-C9 -175°	6.83
3	C1-C2-C3-O4 3°; C2-C3-O4-C5 -160°; C3-O4-C5-C6 79°; O4-C5-C6-C7 7°; C6-C7-C8-C9 -7°	7.80
4	C1-C2-C3-O4 130°; C2-C3-O4-C5 -164°; C3-O4-C5-C6 79°; O4-C5-C6-C7 8°; C6-C7-C8-C9 179°	9.15
5	C1-C2-C3-O4 133°; C2-C3-O4-C5 -174°; C3-O4-C5-C6 171°; O4-C5-C6-C7 121°; C6-C7-C8-C9 -179°	9.90

C=C[C@@H](OC/C=C\c1ccc(N)cc1)C(=O)OC

conformer	shape	energy above the lowest (kJ/mol)
1	C1-C2-C3-O4 131°; C2-C3-O4-C5 -177°; C3-O4-C5-C6 70°; O4-C5-C6-C7 -108°; C6-C7-C8-C9 -45°	0.00
2	C1-C2-C3-O4 -1°; C2-C3-O4-C5 -167°; C3-O4-C5-C6 168°; O4-C5-C6-C7 100°; C6-C7-C8-C9 148°	0.91
3	C1-C2-C3-O4 -2°; C2-C3-O4-C5 -165°; C3-O4-C5-C6 178°; O4-C5-C6-C7 -93°; C6-C7-C8-C9 36°	3.08
4	C1-C2-C3-O4 130°; C2-C3-O4-C5 -177°; C3-O4-C5-C6 176°; O4-C5-C6-C7 -148°; C6-C7-C8-C9 -34°	9.19
5	C1-C2-C3-O4 -1°; C2-C3-O4-C5 -166°; C3-O4-C5-C6 64°; O4-C5-C6-C7 30°; C6-C7-C8-C9 42°	12.75